Computed conformers (isolated molecules, atoms numbered as in the SMILES, hydrogens last, from a machine-learned potential, ±0.4 kJ/mol)

FC(F)(F)c1cccc(NC2CCCCC2)c1:

conformer,shape,relative energy (kJ/mol)
1,F1-C2-C5-C6 -99°; C8-C9-N10-C11 -23°; C9-N10-C11-C12 -65°; N10 on C11 equatorial,0.0
2,F1-C2-C5-C6 -76°; C8-C9-N10-C11 17°; C9-N10-C11-C12 -89°; N10 on C11 equatorial,1.4
3,F1-C2-C5-C6 148°; C8-C9-N10-C11 -100°; C9-N10-C11-C12 -69°; N10 on C11 equatorial,15.5
4,F1-C2-C5-C6 -157°; C8-C9-N10-C11 164°; C9-N10-C11-C12 -152°,23.0
5,F1-C2-C5-C6 30°; C8-C9-N10-C11 -16°; C9-N10-C11-C12 -153°,23.6

FC(F)(F)c1cccc2c1CCC[C@H]2/C=N/c1cccnc1:

conformer,shape,relative energy (kJ/mol)
1,F1-C2-C5-C6 127°; C13-C14-C15-N16 -114°; C15-N16-C17-C18 136°,0.0
2,F1-C2-C5-C6 7°; C13-C14-C15-N16 -107°; C15-N16-C17-C18 138°,0.2
3,F1-C2-C5-C6 -126°; C13-C14-C15-N16 -121°; C15-N16-C17-C18 -134°,0.9
4,F1-C2-C5-C6 -7°; C13-C14-C15-N16 -124°; C15-N16-C17-C18 45°,1.9
5,F1-C2-C5-C6 115°; C13-C14-C15-N16 117°; C15-N16-C17-C18 136°,3.7

FC(F)(F)c1cccc2c1CCC[C@H]2/C=N\c1cccnc1:

conformer,shape,relative energy (kJ/mol)
1,F1-C2-C5-C6 -112°; C13-C14-C15-N16 -112°; C15-N16-C17-C18 -112°,0.0
2,F1-C2-C5-C6 -112°; C13-C14-C15-N16 -105°; C15-N16-C17-C18 90°,1.0
3,F1-C2-C5-C6 113°; C13-C14-C15-N16 -116°; C15-N16-C17-C18 -117°,2.5
4,F1-C2-C5-C6 -7°; C13-C14-C15-N16 -105°; C15-N16-C17-C18 90°,3.7

FC(F)(F)c1cccc2c1CCCCCC2:

conformer,shape,relative energy (kJ/mol)
1,F1-C2-C5-C6 -124°,0.0
2,F1-C2-C5-C6 3°,16.6
3,F1-C2-C5-C6 -7°,24.5

FC(F)(F)c1ccccc1/C=C/c1nnnc2c1OC2:

conformer,shape,relative energy (kJ/mol)
1,F1-C2-C5-C6 3°; C9-C10-C11-C12 -28°; C11-C12-C13-N14 179°,0.0
2,F1-C2-C5-C6 124°; C9-C10-C11-C12 -29°; C11-C12-C13-N14 -3°,5.9
3,F1-C2-C5-C6 -10°; C9-C10-C11-C12 -96°; C11-C12-C13-N14 -180°,15.0
4,F1-C2-C5-C6 -16°; C9-C10-C11-C12 -140°; C11-C12-C13-N14 0°,15.1

FC(F)(F)c1ccccc1CCCC1CCCC1:

conformer,shape,relative energy (kJ/mol)
1,F1-C2-C5-C6 -6°; C9-C10-C11-C12 81°; C10-C11-C12-C13 179°; C11-C12-C13-C14 -178°; C12-C13-C14-C15 179°,0.0
2,F1-C2-C5-C6 6°; C9-C10-C11-C12 -81°; C10-C11-C12-C13 -173°; C11-C12-C13-C14 -61°; C12-C13-C14-C15 -178°,1.4
3,F1-C2-C5-C6 0°; C9-C10-C11-C12 -64°; C10-C11-C12-C13 -64°; C11-C12-C13-C14 177°; C12-C13-C14-C15 62°,2.5
4,F1-C2-C5-C6 -120°; C9-C10-C11-C12 -63°; C10-C11-C12-C13 -65°; C11-C12-C13-C14 179°; C12-C13-C14-C15 -66°,2.6
5,F1-C2-C5-C6 -6°; C9-C10-C11-C12 86°; C10-C11-C12-C13 -67°; C11-C12-C13-C14 -178°; C12-C13-C14-C15 62°,3.2